**Torsional profiles of O=C(O)[C@@H]1CNC1=O, calculated (gas phase, the rest relaxed at each angle, atoms numbered as in the SMILES, hydrogens last, ±0.1 kcal/mol)**

O1-C2-C4-C5 angle (degrees): torsional energy (kcal/mol)
-150: 1.1
-120: 1.4
-90: 2.5
-60: 2.9
-30: 1.5
0: 0.2
30: 0.3
60: 1.6
90: 2.7
120: 3.3
150: 3.2
180: 2.0